Bonds broken and formed (calculated, gas phase, 298.15 K, bond dissociation enthalpies in kcal/mol, ±0.5 kcal/mol)

COCC(=O)OCC(C)(C)C + O → COCO + CC(C)(C)COC=O; broken C-C in COCC(=O)OCC(C)(C)C 87.3, O-H in O 118.6; formed C-O in COCO 97.7, C-H in CC(C)(C)COC=O 98.8; ΔH 205.9 - 196.5 = 9.4 kcal/mol

CC(F)C=O + S → O=CC(F)CS + [H][H]; broken C-H in CC(F)C=O 102.9, S-H in S 90.9; formed C-S in O=CC(F)CS 74.9, H-H in [H][H] 104.1; ΔH 193.8 - 179.0 = 14.8 kcal/mol

CCc1cocc1O + CCl → C + CCc1coc(Cl)c1O; broken H-C in CCc1cocc1O 120.4, C-Cl in CCl 83.6; formed H-C in C 104.7, C-Cl in CCc1coc(Cl)c1O 103.0; ΔH 204.0 - 207.7 = -3.7 kcal/mol

OCCc1ccc(C(F)(F)F)cc1 + Cl → FC(F)(F)c1ccc(CCl)cc1 + CO; broken C-C in OCCc1ccc(C(F)(F)F)cc1 75.4, Cl-H in Cl 103.0; formed C-Cl in FC(F)(F)c1ccc(CCl)cc1 71.0, C-H in CO 96.0; ΔH 178.4 - 167.0 = 11.4 kcal/mol

CC(C)(CC#N)Cc1ccccc1 + F → CF + CC(CC#N)Cc1ccccc1; broken C-C in CC(C)(CC#N)Cc1ccccc1 89.0, F-H in F 136.3; formed C-F in CF 110.3, C-H in CC(CC#N)Cc1ccccc1 98.6; ΔH 225.3 - 208.9 = 16.4 kcal/mol

Fc1ccnnc1 + [H][H] → F + c1ccnnc1; broken F-C in Fc1ccnnc1 123.9, H-H in [H][H] 104.1; formed F-H in F 136.3, C-H in c1ccnnc1 111.2; ΔH 228.0 - 247.5 = -19.5 kcal/mol